Boat cut from silver, Ag34, computed

Root-mean-square spreads of the atoms along three axes (Å): as cut 4.2 × 3.4 × 1.0, relaxed 3.1 × 2.2 × 1.6

Energy released: 10.8 eV, error not measured

Car cut from potassium bromide, K19Br19

Root-mean-square spreads of the atoms along three axes (Å): as cut 5.8 × 3.9 × 2.5, relaxed 3.7 × 3.4 × 2.3

Energy released: 16.1 eV, ±2%

Cross cut from germanium, Ge21H34, heated, 1.5 ps at each temperature

temperature (K),bonds left from before heating,pieces,outcome
300,100%,1,holds its shape
700,100%,1,holds its shape
1100,100%,1,holds its shape
1600,100%,1,holds its shape
2200,97%,1,holds its shape